**Bonds broken and formed (calculated, gas phase, 298.15 K, bond dissociation enthalpies in kcal/mol, ±0.6 kcal/mol)**

C(#CC1CCCCC1)c1ccccn1 + [H][H] (hydrogen) -> c1ccncc1 (pyridine) + C#CC1CCCCC1 (ethynylcyclohexane); broken C-C in C(#CC1CCCCC1)c1ccccn1 133.1, H-H in [H][H] (hydrogen) 104.1; formed C-H in c1ccncc1 (pyridine) 107.3, C-H in C#CC1CCCCC1 (ethynylcyclohexane) 133.0; ΔH 237.2 - 240.3 = -3.1 kcal/mol